Acidities, computed (isolated molecules, 298.15 K, from a machine-learned potential, ±0.03 eV)

**NCc1cccc2ccc(C(N)=O)cc12**

| ion formed | atom | deprotonation enthalpy (eV) |
| --- | --- | --- |
| [NH-]C(=O)c1ccc2cccc(CN)c2c1 | N | 15.197 |
| [NH-]Cc1cccc2ccc(C(N)=O)cc12 | N | 16.430 |

**NCc1cccc2ccc(F)cc12**

| ion formed | atom | deprotonation enthalpy (eV) |
| --- | --- | --- |
| [NH-]Cc1cccc2ccc(F)cc12 | N | 16.713 |